## Isomers of C17H21BrClNO2S2 (calculated, isolated molecules, 298.15 K, ±1.4 kJ/mol)

isomer: relative enthalpy (kJ/mol)
- CS(=O)(=O)[C@H]1CCCc2cccc(/N=C(/Cl)[C@@H]3CCC[C@@H](Br)S3)c21: 22.5
- CS(=O)(=O)[C@H]1CCCc2cccc(/N=C(/Cl)[C@H]3CCC[C@H](Br)S3)c21: 21.9
- CS(=O)(=O)[C@H]1CCCc2cccc(/N=C(/Cl)[C@H]3CCC[C@@H](Br)S3)c21: 13.4
- CS(=O)(=O)[C@H]1CCCc2cccc(/N=C(\Cl)[C@H]3CCC[C@H](Br)S3)c21: 0.0